Geometry and vibrations (calculated, gas phase, Å, at the energy minimum)

C=Cc1cc(CO[C@H]2C[C@@H]3NCCC[C@]32C)ccc1C, C18H25NO

Vibrational wavenumbers, cm⁻¹: 9, 19, 40, 83, 93, 115, 135, 154, 163, 171, 192, 222, 230, 278, 298, 306, 312, 357, 360, 372, 416, 429, 435, 455, 486, 496, 515, 530, 541, 591, 630, 668, 676, 719, 758, 761, 771, 826, 837, 843, 854, 872, 913, 915, 917, 925, 934, 959, 976, 986, 988, 1002, 1015, 1019, 1033, 1038, 1060, 1069, 1077, 1088, 1111, 1127, 1139, 1170, 1183, 1189, 1200, 1210, 1226, 1231, 1249, 1268, 1276, 1290, 1306, 1320, 1321, 1323, 1332, 1338, 1360, 1371, 1378, 1384, 1399, 1411, 1418, 1418, 1448, 1465, 1478, 1485, 1489, 1496, 1500, 1502, 1504, 1504, 1509, 1519, 1535, 1616, 1659, 1677, 3016, 3024, 3031, 3032, 3034, 3035, 3037, 3041, 3065, 3080, 3084, 3090, 3095, 3100, 3103, 3119, 3129, 3147, 3150, 3165, 3169, 3172, 3190, 3242, 3491
Zero-point energy: 248.9 kcal/mol
Entropy at 298.15 K (vibrations below 60 cm^-1 counted as 60): 582.0 J/(mol K)
Rotational constants (GHz): 0.734, 0.163, 0.149

45
C18H25NO
H 3.1808 3.5313 -1.2098
C 1.2333 0.6917 -4.3073
C -2.9115 -2.3435 2.1284
N -1.1170 -2.0919 3.9582
C 0.1139 0.3051 -4.9274
H 0.1544 -0.2052 -5.8782
C 1.2840 1.3761 -3.0062
H 4.1475 3.2375 -3.2848
C 3.4639 2.4861 -3.6736
H -2.6356 -3.3271 1.7448
H 1.5267 -1.0939 2.9112
H 4.0396 1.5802 -3.8681
C 0.2747 1.1741 -2.0577
H 0.9644 -2.5338 1.4049
H 1.3756 3.1645 0.4351
C -0.6811 -1.0172 3.1012
H -1.5138 0.8404 -0.2157
H -0.6089 -2.9413 3.7362
C 0.2839 1.8186 -0.8292
H -0.0888 -2.5072 -0.0027
C -0.0779 -2.4952 1.0890
C -0.8234 1.5974 0.1684
O -0.3484 1.2329 1.4552
H 0.9717 -0.1461 0.6670
H -0.5580 -3.4097 1.4334
H -2.4661 -1.4768 0.1848
H -2.7021 -0.2836 1.4672
H -1.3828 2.5198 0.3231
C 1.3438 2.6726 -0.5281
C 2.3510 2.2327 -2.6942
H -1.3462 -0.1779 3.3224
H -2.9095 -3.1670 4.1303
C 2.3603 2.8677 -1.4512
C -0.7852 -1.2394 1.5876
H 2.1820 0.5042 -4.7951
C 0.7043 -0.3826 2.9114
C 0.2312 -0.0532 1.4662
H 3.0794 2.8391 -4.6302
H -0.8646 0.5013 -4.5105
H -3.9986 -2.2815 2.0477
H 0.9536 0.4737 3.5328
C -2.2640 -1.2577 1.2370
C -2.5456 -2.2699 3.6302
H -3.0680 -1.4206 4.0766
H -0.5230 0.4754 -2.2803

NC(=O)[C@H]1CC[C@H]2CCNCC[C@H]2[C@@H]1OC(F)(F)F, C12H19F3N2O2

Vibrational wavenumbers, cm⁻¹: 21, 36, 62, 74, 89, 119, 130, 161, 168, 221, 234, 266, 269, 307, 319, 354, 381, 392, 398, 425, 426, 473, 479, 513, 526, 540, 579, 608, 630, 644, 665, 688, 744, 769, 801, 843, 852, 865, 883, 913, 931, 954, 988, 996, 1023, 1041, 1056, 1059, 1082, 1098, 1105, 1123, 1129, 1140, 1170, 1193, 1196, 1200, 1224, 1229, 1252, 1262, 1272, 1276, 1298, 1305, 1316, 1336, 1340, 1350, 1365, 1369, 1373, 1381, 1394, 1402, 1413, 1420, 1432, 1434, 1481, 1490, 1496, 1499, 1504, 1509, 1512, 1633, 1772, 2927, 2951, 3009, 3016, 3030, 3032, 3034, 3052, 3053, 3069, 3072, 3074, 3080, 3083, 3100, 3104, 3544, 3590, 3725
Zero-point energy: 200.5 kcal/mol
Entropy at 298.15 K (vibrations below 60 cm^-1 counted as 60): 556.3 J/(mol K)
Rotational constants (GHz): 0.530, 0.305, 0.223

38
C12H19F3N2O2
F -1.2337 -3.8711 1.7088
C -2.0050 0.2535 0.3061
H -0.4313 0.5378 1.7506
N -2.5429 1.8485 -1.4999
C 1.6769 1.5762 0.3444
H 0.0540 -1.2522 -0.6478
O 2.6383 -2.4489 -0.8566
F -0.0633 -3.6768 -0.0922
C -0.5148 0.3798 0.6695
C -0.9089 -3.0432 0.7247
H -2.4447 2.3721 0.5754
H 2.2725 0.0900 -1.1149
H 1.7946 1.7351 1.4209
C 0.2022 -0.9404 0.3886
H -3.3104 2.4227 -1.8181
H 0.7960 2.1460 -1.9828
H -2.5234 -0.2115 1.1448
O -0.3868 -1.9415 1.2727
H -1.3176 2.6985 -2.9195
H -0.1679 0.6818 -1.9732
C 2.3677 -2.1962 0.3007
N 2.6731 -3.0342 1.3282
H 2.2372 -2.9018 2.2217
H -3.7973 1.3752 0.0599
C -0.0662 1.6670 -1.5130
H -2.1211 -0.4214 -0.5421
H -0.2385 2.4726 0.4458
H 3.4133 0.2944 0.1968
H -1.1792 3.4790 -1.3412
H 2.9719 -3.9623 1.0838
C 0.1888 1.5708 -0.0011
H 2.1617 2.4170 -0.1543
C 2.3494 0.2712 -0.0416
F -2.0136 -2.8048 0.0095
C 1.6953 -0.8916 0.6987
H 1.7962 -0.7367 1.7772
C -1.2928 2.5062 -1.8462
C -2.7298 1.5391 -0.0842

NC(=O)[C@H]1CC[C@H]2CCNCC[C@@H]2[C@H]1OC(F)(F)F, C12H19F3N2O2

Vibrational wavenumbers, cm⁻¹: 36, 42, 56, 60, 68, 110, 137, 160, 208, 218, 239, 286, 289, 305, 312, 336, 347, 365, 393, 432, 451, 475, 491, 506, 536, 544, 560, 608, 634, 657, 676, 688, 728, 737, 802, 831, 842, 863, 893, 904, 935, 948, 962, 996, 1016, 1042, 1054, 1057, 1080, 1106, 1113, 1124, 1133, 1144, 1172, 1190, 1196, 1203, 1221, 1252, 1253, 1270, 1280, 1284, 1305, 1311, 1316, 1324, 1337, 1345, 1366, 1374, 1383, 1387, 1391, 1399, 1410, 1421, 1427, 1434, 1482, 1484, 1486, 1498, 1504, 1510, 1523, 1624, 1750, 2959, 2975, 3000, 3013, 3032, 3033, 3034, 3038, 3051, 3052, 3060, 3075, 3078, 3083, 3088, 3122, 3559, 3600, 3742
Zero-point energy: 200.5 kcal/mol
Entropy at 298.15 K (vibrations below 60 cm^-1 counted as 60): 559.7 J/(mol K)
Rotational constants (GHz): 0.468, 0.310, 0.221

38
C12H19F3N2O2
H -1.1491 1.2440 2.6569
H -1.2167 -1.9138 1.4192
H -2.1243 0.6488 1.3286
N 1.6564 -2.3767 1.6613
H 0.3103 -3.1840 0.2143
C -2.1723 1.6082 -1.2286
F 1.5869 1.0412 -4.1600
F 1.5361 2.6534 -2.7281
H 2.0170 -3.2638 -0.1779
H -1.1709 -1.0589 2.9339
O -3.1881 1.8966 -0.6221
C 0.5544 -2.2489 2.6054
H 0.9592 -1.8254 3.5265
C 0.0698 -0.3576 -0.1706
H 1.1119 -1.5871 -1.5791
C 1.2570 -2.6317 0.2820
H -0.5037 2.9012 -1.2355
C -1.1300 1.0206 1.5885
H 1.2485 1.3943 -0.4907
C 0.3236 0.9669 -0.8854
H -1.3766 0.7542 -2.9338
H 2.1536 -0.8357 -0.3816
H 0.8696 0.2363 1.7368
H 2.2871 -3.0969 1.9797
C -0.5555 -1.3477 2.0796
C 1.1930 -1.3383 -0.5200
C -0.8658 2.2947 0.8006
H -1.6553 3.0201 0.9804
H 0.1069 -3.2191 2.8625
O 0.5419 0.7035 -2.3067
H 0.0810 2.7415 1.1156
F 2.7558 0.9324 -2.3536
C 1.5855 1.3221 -2.8669
H -3.1152 0.7759 -2.8129
N -2.2116 0.9797 -2.4276
C -0.1005 -0.0841 1.3396
C -0.7871 1.9951 -0.6938
H -0.8827 -0.7608 -0.5364

c1cc(CN[C@H]2CCCN[C@H]3CNC[C@@H]23)ccn1, C14H22N4

Vibrational wavenumbers, cm⁻¹: 21, 32, 48, 60, 111, 158, 174, 196, 253, 267, 279, 312, 338, 362, 377, 388, 416, 456, 490, 498, 557, 609, 615, 640, 677, 693, 728, 751, 803, 816, 826, 836, 855, 860, 872, 894, 937, 941, 965, 979, 983, 994, 1006, 1008, 1024, 1033, 1048, 1067, 1073, 1086, 1095, 1099, 1112, 1131, 1154, 1177, 1207, 1220, 1228, 1232, 1242, 1247, 1253, 1275, 1292, 1302, 1318, 1322, 1335, 1343, 1351, 1363, 1366, 1379, 1390, 1392, 1403, 1411, 1422, 1445, 1469, 1482, 1484, 1489, 1495, 1502, 1506, 1510, 1519, 1532, 1612, 1648, 2930, 2960, 2962, 3001, 3022, 3028, 3044, 3048, 3056, 3060, 3066, 3072, 3076, 3105, 3120, 3166, 3171, 3184, 3204, 3499, 3502, 3525
Zero-point energy: 224.4 kcal/mol
Entropy at 298.15 K (vibrations below 60 cm^-1 counted as 60): 519.9 J/(mol K)
Rotational constants (GHz): 0.747, 0.267, 0.218

40
C14H22N4
H 3.6940 -1.7572 0.6909
H -3.6193 -0.9791 0.3552
H -0.2612 2.2224 0.2480
H -0.9022 -3.4278 -1.4467
H 1.5485 1.7882 1.7640
C 0.0318 -0.1511 -0.6080
H -0.0931 -1.3253 -2.3982
H -3.9805 1.6990 0.3988
C -1.0994 0.7579 -1.0988
C 2.4444 -0.0981 1.2575
C 0.0432 -1.5106 -1.3288
C -2.9068 1.5359 0.3151
C 1.1801 -0.9035 1.4202
H -2.5088 1.3069 1.3059
H -2.7373 3.0507 -1.0144
C 2.4586 1.2756 1.4867
H -3.1922 0.4677 -1.5239
C -2.5379 0.3964 -0.6412
C 3.6503 1.9716 1.3423
H -3.0917 -2.8572 -0.6210
N -2.2342 2.7245 -0.1977
H -0.8317 -0.6700 1.1438
H -2.6966 -1.7758 -1.9538
C -0.9218 2.2196 -0.6183
N 4.8105 1.4051 0.9916
H 5.7302 -0.3613 0.4902
H 1.0335 -1.9613 -1.2278
H 0.9874 -1.0342 2.4872
N -2.6799 -0.9109 -0.0133
C -2.4370 -2.0371 -0.9179
H -0.7849 -2.8005 0.1863
C 3.6443 -0.6945 0.8904
H -0.4925 2.8649 -1.3820
H 0.9614 0.3571 -0.8908
C 4.7880 0.0894 0.7753
N 0.0299 -0.2231 0.8512
H -1.0665 0.7304 -2.1896
H 3.6799 3.0401 1.5145
C -0.9951 -2.5184 -0.8484
H 1.3544 -1.9063 1.0054